## Conformers (computed, gas phase, atoms numbered as in the SMILES, hydrogens last, from a machine-learned potential, ±0.1 kcal/mol)

### NNc1cccc2cc(S(N)(=O)=O)cc(Cl)c12

| conformer | shape | relative energy (kcal/mol) |
| --- | --- | --- |
| 1 | H18-N1-N2-C3 40°; N1-N2-C3-C4 18°; C8-C9-S10-N11 106°; C9-S10-N11-H25 -106° | 0.00 |
| 2 | H18-N1-N2-C3 40°; N1-N2-C3-C4 18°; C8-C9-S10-N11 -111°; C9-S10-N11-H25 104° | 0.04 |
| 3 | H18-N1-N2-C3 -145°; N1-N2-C3-C4 17°; C8-C9-S10-N11 106°; C9-S10-N11-H25 -105° | 0.59 |
| 4 | H18-N1-N2-C3 -144°; N1-N2-C3-C4 18°; C8-C9-S10-N11 -112°; C9-S10-N11-H25 -130° | 0.67 |

### NNc1cccc2cccc(OCN3CCCCC3)c12

| conformer | shape | relative energy (kcal/mol) |
| --- | --- | --- |
| 1 | H21-N1-N2-C3 -79°; N1-N2-C3-C4 21°; C10-C11-O12-C13 6°; C11-O12-C13-N14 175°; O12-C13-N14-C15 -65°; C13 on N14 equatorial | 0.00 |
| 2 | H21-N1-N2-C3 -36°; N1-N2-C3-C4 -24°; C10-C11-O12-C13 53°; C11-O12-C13-N14 105°; O12-C13-N14-C15 -64°; C13 on N14 equatorial | 1.22 |
| 3 | H21-N1-N2-C3 94°; N1-N2-C3-C4 21°; C10-C11-O12-C13 16°; C11-O12-C13-N14 165°; O12-C13-N14-C15 -64°; C13 on N14 equatorial | 1.85 |
| 4 | H21-N1-N2-C3 92°; N1-N2-C3-C4 19°; C10-C11-O12-C13 83°; C11-O12-C13-N14 -172°; O12-C13-N14-C15 -68°; C13 on N14 equatorial | 2.39 |
| 5 | H21-N1-N2-C3 95°; N1-N2-C3-C4 20°; C10-C11-O12-C13 12°; C11-O12-C13-N14 170°; O12-C13-N14-C15 -73°; C13 on N14 equatorial | 3.97 |

### NNc1cccc2ccn(C(=O)[C@@H](C(F)F)[N+](=O)[O-])c12

| conformer | shape | relative energy (kcal/mol) |
| --- | --- | --- |
| 1 | H21-N1-N2-C3 41°; N1-N2-C3-C4 17°; C9-N10-C11-O12 -155°; N10-C11-C13-C14 150°; C11-C13-C14-F15 177°; hydrogen bond N2-H···O12 1.84 Å | 0.00 |
| 2 | H21-N1-N2-C3 79°; N1-N2-C3-C4 -135°; C9-N10-C11-O12 35°; N10-C11-C13-C14 82°; C11-C13-C14-F15 -62°; hydrogen bond N1-H···O18 2.19 Å | 0.16 |
| 3 | H21-N1-N2-C3 -97°; N1-N2-C3-C4 -15°; C9-N10-C11-O12 153°; N10-C11-C13-C14 111°; C11-C13-C14-F15 -176°; hydrogen bond N2-H···O12 1.83 Å | 0.83 |
| 4 | H21-N1-N2-C3 -145°; N1-N2-C3-C4 17°; C9-N10-C11-O12 -155°; N10-C11-C13-C14 76°; C11-C13-C14-F15 -86°; hydrogen bond N2-H···O12 1.82 Å | 2.79 |

### NNc1cccc2nc(C(=O)N[C@@H]3CCC[C@H]3F)cnc12

| conformer | shape | relative energy (kcal/mol) |
| --- | --- | --- |
| 1 | H22-N1-N2-C3 144°; N1-N2-C3-C4 -22°; N8-C9-C10-O11 178°; C9-C10-N12-C13 -178°; C10-N12-C13-C14 66° | 0.00 |
| 2 | H22-N1-N2-C3 144°; N1-N2-C3-C4 -22°; N8-C9-C10-O11 179°; C9-C10-N12-C13 177°; C10-N12-C13-C14 -171° | 0.23 |
| 3 | H22-N1-N2-C3 96°; N1-N2-C3-C4 23°; N8-C9-C10-O11 -179°; C9-C10-N12-C13 179°; C10-N12-C13-C14 57° | 1.01 |
| 4 | H22-N1-N2-C3 97°; N1-N2-C3-C4 22°; N8-C9-C10-O11 178°; C9-C10-N12-C13 178°; C10-N12-C13-C14 -91° | 1.45 |
| 5 | H22-N1-N2-C3 97°; N1-N2-C3-C4 23°; N8-C9-C10-O11 -180°; C9-C10-N12-C13 -178°; C10-N12-C13-C14 -77° | 1.83 |